Deprotonation enthalpies of COP(=O)(OC)OCOC(C)=O, computed (isolated molecules, 298.15 K, ±2 kJ/mol)

| ion formed | atom | deprotonation enthalpy (kJ/mol) |
| --- | --- | --- |
| [CH2-]C(=O)OCOP(=O)(OC)OC | C | 1494.5 |